Computed bonds broken and formed (gas phase, 298.15 K, bond dissociation enthalpies in kJ/mol, ±2 kJ/mol):

Oc1ccncc1Cl + Cl → Oc1ccnc(Cl)c1Cl + [H][H]: ΔH 64 kJ/mol
  broken: C-H in Oc1ccncc1Cl 453, Cl-H in Cl 431
  formed: C-Cl in Oc1ccnc(Cl)c1Cl 385, H-H in [H][H] 435